**Conformers (computed, gas phase, atoms numbered as in the SMILES, hydrogens last, machine-learned potential, ±0.4 kJ/mol)**

C[S@](=O)[C@@H](Cl)CCF:

conformer	shape	relative energy (kJ/mol)
1	C1-S2-C4-Cl5 54°; S2-C4-C6-C7 173°; C4-C6-C7-F8 -60°	0.00
2	C1-S2-C4-Cl5 -67°; S2-C4-C6-C7 165°; C4-C6-C7-F8 -59°	0.18
3	C1-S2-C4-Cl5 52°; S2-C4-C6-C7 64°; C4-C6-C7-F8 58°	2.99
4	C1-S2-C4-Cl5 -70°; S2-C4-C6-C7 162°; C4-C6-C7-F8 -180°	4.12
5	C1-S2-C4-Cl5 -72°; S2-C4-C6-C7 61°; C4-C6-C7-F8 168°	7.50

C[C@H](O)[C@H]1C[C@H](CCCc2nccc3[nH]cnc23)CCN1:

conformer	shape	relative energy (kJ/mol)
1	C1-C2-O3-H26 -86°; C1-C2-C4-C5 -62°; C5-C6-C7-C8 56°; C6-C7-C8-C9 -167°; C7-C8-C9-C10 55°; C2 on C4 equatorial; C7 on C6 axial; hydrogen bond O3-H···N21 2.23 Å	0.00
2	C1-C2-O3-H26 -89°; C1-C2-C4-C5 -58°; C5-C6-C7-C8 172°; C6-C7-C8-C9 179°; C7-C8-C9-C10 -63°; C2 on C4 equatorial; C7 on C6 axial; hydrogen bond O3-H···N21 2.17 Å	10.63
3	C1-C2-O3-H26 156°; C1-C2-C4-C5 52°; C5-C6-C7-C8 168°; C6-C7-C8-C9 179°; C7-C8-C9-C10 -65°; C2 on C4 equatorial; C7 on C6 axial	19.00
4	C1-C2-O3-H26 156°; C1-C2-C4-C5 53°; C5-C6-C7-C8 54°; C6-C7-C8-C9 179°; C7-C8-C9-C10 174°; C2 on C4 equatorial; C7 on C6 axial	19.26
5	C1-C2-O3-H26 -49°; C1-C2-C4-C5 62°; C5-C6-C7-C8 176°; C6-C7-C8-C9 -174°; C7-C8-C9-C10 67°; C2 on C4 equatorial; C7 on C6 axial	21.60

C[C@H](O)[C@@H]1C[C@H](CCCc2nccc3[nH]cnc23)CCN1:

conformer	shape	relative energy (kJ/mol)
1	C1-C2-O3-H26 -158°; C1-C2-C4-C5 -62°; C5-C6-C7-C8 141°; C6-C7-C8-C9 61°; C7-C8-C9-C10 178°; C2 on C4 equatorial; C7 on C6 equatorial; hydrogen bond O3-H···N21 2.12 Å	0.00
2	C1-C2-O3-H26 -163°; C1-C2-C4-C5 -63°; C5-C6-C7-C8 177°; C6-C7-C8-C9 -54°; C7-C8-C9-C10 -57°; hydrogen bond O3-H···N21 2.12 Å	1.81
3	C1-C2-O3-H26 44°; C1-C2-C4-C5 -174°; C5-C6-C7-C8 179°; C6-C7-C8-C9 -59°; C7-C8-C9-C10 -177°; C2 on C4 equatorial; C7 on C6 equatorial	2.64
4	C1-C2-O3-H26 -161°; C1-C2-C4-C5 -64°; C5-C6-C7-C8 63°; C6-C7-C8-C9 53°; C7-C8-C9-C10 57°; hydrogen bond O3-H···N21 2.11 Å	4.03
5	C1-C2-O3-H26 48°; C1-C2-C4-C5 -173°; C5-C6-C7-C8 -68°; C6-C7-C8-C9 175°; C7-C8-C9-C10 -66°; C2 on C4 equatorial; C7 on C6 equatorial	5.87

NS(=O)(=O)C(=O)n1ccnc1:

conformer	shape	relative energy (kJ/mol)
1	H12-N1-S2-O3 -180°; N1-S2-C5-O6 0°; S2-C5-N7-C8 180°	0.00
2	H12-N1-S2-O3 -179°; N1-S2-C5-O6 0°; S2-C5-N7-C8 0°	0.58
3	H12-N1-S2-O3 131°; N1-S2-C5-O6 -104°; S2-C5-N7-C8 -172°	14.74

OB(O)NNc1ccsn1:

conformer	shape	relative energy (kJ/mol)
1	H11-O1-B2-O3 180°; O1-B2-O3-H12 -1°; O1-B2-N4-N5 -1°; B2-N4-N5-C6 -115°; N4-N5-C6-C7 33°	0.00
2	H11-O1-B2-O3 1°; O1-B2-O3-H12 -176°; O1-B2-N4-N5 -177°; B2-N4-N5-C6 -66°; N4-N5-C6-C7 -41°	7.56
3	H11-O1-B2-O3 -152°; O1-B2-O3-H12 8°; O1-B2-N4-N5 10°; B2-N4-N5-C6 -59°; N4-N5-C6-C7 178°; hydrogen bond O1-H···N10 2.11 Å	14.78
4	H11-O1-B2-O3 -2°; O1-B2-O3-H12 -3°; O1-B2-N4-N5 -179°; B2-N4-N5-C6 -72°; N4-N5-C6-C7 -29°	20.90

COC(=O)[C@H]1C[C@H](C(N)=O)CO1:

conformer	shape	relative energy (kJ/mol)
1	C1-O2-C3-O4 1°; O2-C3-C5-C6 -82°; C6-C7-C8-N9 -74°; C7-C8-N9-H20 -7°; hydrogen bond N9-H···O12 2.13 Å	0.00
2	C1-O2-C3-O4 1°; O2-C3-C5-C6 97°; C6-C7-C8-N9 145°; C7-C8-N9-H20 177°	0.93
3	C1-O2-C3-O4 1°; O2-C3-C5-C6 -90°; C6-C7-C8-N9 125°; C7-C8-N9-H20 -3°	4.86